## Bonds broken and formed (calculated, isolated molecules, 298.15 K, bond dissociation enthalpies in kJ/mol, ±2 kJ/mol)

CN(C)CN=CCC=O + N -> CN(C)CN=CN + CC=O; broken C-C in CN(C)CN=CCC=O 343, N-H in N 449; formed C-N in CN(C)CN=CN 407, C-H in CC=O 399; ΔH 792 - 806 = -14 kJ/mol